**Hydrolysis of the C(=O)-N bond with O by substituent, computed (gas phase, 298.15 K, machine-learned potential, ±3 kJ/mol)**

| substituent | molecule | product | reaction enthalpy (kJ/mol) |
| --- | --- | --- | --- |
| ethyl | CCCC(=O)NCC(=O)OC | CCCC(=O)O + COC(=O)CN | 24.1 |
| sulfooxy | COC(=O)CNC(=O)COS(=O)(=O)O | COC(=O)CN + O=C(O)COS(=O)(=O)O | 41.1 |
| aminomethyl | COC(=O)CNC(=O)CCN | COC(=O)CN + NCCC(=O)O | 28.8 |
| benzyl | COC(=O)CNC(=O)CCc1ccccc1 | COC(=O)CN + O=C(O)CCc1ccccc1 | 22.4 |
| methyl | CCC(=O)NCC(=O)OC | CCC(=O)O + COC(=O)CN | 22.0 |